**Reaction thermochemistry (calculated, isolated molecules, 298.15 K, machine-learned potential, ±3 kJ/mol)**

reaction: type | reaction enthalpy (kJ/mol) | Gibbs energy of reaction (kJ/mol)
CC(=O)Nc1ccc(C(=O)O)cn1 -> CC(=O)Nc1ccccn1 (2-acetamidopyridine) + O=C=O (carbon dioxide): loss of carbon dioxide | -17 | -62
CC(=O)Nc1ccc(C(=O)O)cn1 + CN (methylamine) -> CNC(=O)c1ccc(NC(C)=O)nc1 + O (water): condensation of the acid with methylamine | -23 | -20
CC(=O)Nc1ccc(C(=O)O)cn1 + O (water) -> CC(=O)O (acetic acid) + Nc1ccc(C(=O)O)cn1: hydrolysis of the C(=O)-N bond | 2 | -4
CC(=O)Nc1ccc(C(=O)O)cn1 + ClCl (chlorine) -> CC(=O)Nc1ncc(C(=O)O)cc1Cl + Cl (hydrogen chloride): chlorination of the aromatic ring | -103 | -98